Computed reaction enthalpies from bond strengths (isolated molecules, 298.15 K, bond dissociation enthalpies in kcal/mol, machine-learned potential, ±0.5 kcal/mol)

O=Cc1nnno1 + C -> CC(=O)c1nnno1 + [H][H]: ΔH 3.5 kcal/mol
  broken: C-H in O=Cc1nnno1 94.3, C-H in C 104.7
  formed: C-C in CC(=O)c1nnno1 91.4, H-H in [H][H] 104.1